**Isomers (calculated, isolated molecules, 298.15 K)**

C13H17FO (±1 kJ/mol):

| isomer | enthalpy above the lowest of these (kJ/mol) |
| --- | --- |
| COC[C@H]1CC[C@@H](c2ccc(F)cc2)C1 | 0 |
| COC[C@H]1CC[C@H](c2ccc(F)cc2)C1 | 1 |

C4H8ClNS (±0.7 kJ/mol):

| isomer | enthalpy above the lowest of these (kJ/mol) |
| --- | --- |
| N[C@H]1CS[C@@H](Cl)C1 | 1 |
| N[C@H]1CS[C@H](Cl)C1 | 0 |

C8H6N2S2 (±2 kJ/mol):

| isomer | enthalpy above the lowest of these (kJ/mol) |
| --- | --- |
| Sc1nccc(-c2cccs2)n1 | 0 |
| C(=N\c1ccsn1)/c1ccsc1 | 60 |

C4H6O2S (±0.7 kJ/mol):

| isomer | enthalpy above the lowest of these (kJ/mol) |
| --- | --- |
| O=C/C=C/OCS | 0 |
| O=C/C=C\OCS | 10 |

C3H5BrF3NO2S (±2 kJ/mol):

| isomer | enthalpy above the lowest of these (kJ/mol) |
| --- | --- |
| O=S(=O)(CC(F)(F)F)NCBr | 0 |
| O=S(=O)(CBr)NCC(F)(F)F | 4 |

C19H33N5 (±1.4 kJ/mol):

| isomer | enthalpy above the lowest of these (kJ/mol) |
| --- | --- |
| CNc1cccn1C(C)(C)C/N=N/[C@H]1CCC[C@H]2CCCNC[C@@H]21 | 0 |
| CNc1cccn1C(C)(C)C/N=N/[C@H]1CCC[C@@H]2CCCNC[C@@H]21 | 10 |
| CNc1cccn1C(C)(C)C/N=N/[C@H]1CCC[C@@H]2CCCNC[C@H]21 | 6 |
| CNc1cccn1C(C)(C)C/N=N/[C@H]1CCC[C@H]2CCCNC[C@H]21 | 11 |

C8H13NO2 (±0.9 kJ/mol):

| isomer | enthalpy above the lowest of these (kJ/mol) |
| --- | --- |
| C=C[C@H]1C(=O)OC[C@H]1N(C)C | 2 |
| C=C[C@H]1C(=O)OC[C@@H]1N(C)C | 0 |

C6H8ClNSi (±1.7 kJ/mol):

| isomer | enthalpy above the lowest of these (kJ/mol) |
| --- | --- |
| ClC[SiH2]c1ccncc1 | 0 |
| [SiH3]c1cccnc1CCl | 11 |